Calculated effects of one substituent (gas phase, 298.15 K, ±0.5 kcal/mol)

**Bond dissociation enthalpy**

substituent: molecule | product | bond dissociation enthalpy (kcal/mol)
H: CNC(=O)Cc1ccc(F)cc1 | C[NH] + O=[C]Cc1ccc(F)cc1 | 97.7
methyl: CCNC(=O)Cc1ccc(F)cc1 | CC[NH] + O=[C]Cc1ccc(F)cc1 | 98.0
2-hydroxyethyl: O=C(Cc1ccc(F)cc1)NCCCO | O=[C]Cc1ccc(F)cc1 + [NH]CCCO | 98.0
acetoxy: CC(=O)OCNC(=O)Cc1ccc(F)cc1 | CC(=O)OC[NH] + O=[C]Cc1ccc(F)cc1 | 100.1
acetamido: CC(=O)NCNC(=O)Cc1ccc(F)cc1 | CC(=O)NC[NH] + O=[C]Cc1ccc(F)cc1 | 101.0

substituent: molecule | product | bond dissociation enthalpy (kcal/mol)
4-methylphenyl: Cc1ccc(CC(=O)c2ccco2)cc1 | Cc1ccc([CH]C(=O)c2ccco2)cc1 + [H] | 82.6
trifluoromethoxy: O=C(COC(F)(F)F)c1ccco1 | O=C([CH]OC(F)(F)F)c1ccco1 + [H] | 89.7
cyclobutyl: O=C(CC1CCC1)c1ccco1 | O=C([CH]C1CCC1)c1ccco1 + [H] | 90.6
chloromethyl: O=C(CCCl)c1ccco1 | O=C([CH]CCl)c1ccco1 + [H] | 92.9
H: CC(=O)c1ccco1 | [CH2]C(=O)c1ccco1 + [H] | 96.1

**Deprotonation enthalpy**

substituent: molecule | product | deprotonation enthalpy (kcal/mol)
ethynyl: C#CC(N)C(=O)NCSC | C#CC([NH-])C(=O)NCSC | 368.6
methoxycarbonyl: COC(=O)C(N)C(=O)NCSC | COC(=O)C([NH-])C(=O)NCSC | 369.3
phenyl: CSCNC(=O)C(N)c1ccccc1 | CSCNC(=O)C([NH-])c1ccccc1 | 369.4
fluoromethyl: CSCNC(=O)C(N)CF | CSCNC(=O)C([NH-])CF | 371.1
benzyl: CSCNC(=O)C(N)Cc1ccccc1 | CSCNC(=O)C([NH-])Cc1ccccc1 | 371.7